## Conformers of C#CN(C)[C@@]12CCN[C@@H]1C[C@H](C(=O)OC)[C@H](S(C)(=O)=O)C2, computed (isolated molecules, atoms numbered as in the SMILES, hydrogens last, machine-learned potential, ±0.4 kJ/mol)

{"conformer": "1", "shape": "C2-N3-C5-C6 -66°; C10-C11-C12-O13 -48°; C11-C12-O14-C15 173°; C11-C16-S17-C18 55°; N3 on C5 axial; C6 on C5 equatorial; N8 on C9 axial; C12 on C11 axial; S17 on C16 equatorial; hydrogen bond N8-H···O13 2.03 Å", "delta_e_kj_per_mol": 0.0}
{"conformer": "2", "shape": "C2-N3-C5-C6 69°; C10-C11-C12-O13 -49°; C11-C12-O14-C15 173°; C11-C16-S17-C18 57°; N3 on C5 axial; C6 on C5 equatorial; N8 on C9 axial; C12 on C11 axial; S17 on C16 equatorial; hydrogen bond N8-H···O13 2.00 Å", "delta_e_kj_per_mol": 8.3}
{"conformer": "3", "shape": "C2-N3-C5-C6 68°; C10-C11-C12-O13 120°; C11-C12-O14-C15 -173°; C11-C16-S17-C18 53°; N3 on C5 axial; C6 on C5 equatorial; N8 on C9 axial; C12 on C11 axial; S17 on C16 equatorial", "delta_e_kj_per_mol": 15.3}
{"conformer": "4", "shape": "C2-N3-C5-C6 67°; C10-C11-C12-O13 -164°; C11-C12-O14-C15 -180°; C11-C16-S17-C18 106°; N3 on C5 equatorial; C6 on C5 axial; N8 on C9 equatorial; C12 on C11 equatorial; S17 on C16 axial", "delta_e_kj_per_mol": 19.9}
{"conformer": "5", "shape": "C2-N3-C5-C6 -167°; C10-C11-C12-O13 -161°; C11-C12-O14-C15 179°; C11-C16-S17-C18 106°; N3 on C5 equatorial; C6 on C5 axial; N8 on C9 equatorial; C12 on C11 equatorial; S17 on C16 axial", "delta_e_kj_per_mol": 20.3}